Isomers (computed, isolated molecules, 298.15 K, ±0.3 kcal/mol)

C9H10BNO3

| isomer | ΔH relative to the lowest isomer listed (kcal/mol) |
| --- | --- |
| OB(O)/C=C/C=N/Oc1ccccc1 | 0.0 |
| OB(O)/C=C\C=N\Oc1ccccc1 | 1.0 |
| OB(O)/C=C/C=N\Oc1ccccc1 | 1.3 |
| OB(O)/C=C\C=N/Oc1ccccc1 | 2.6 |

C15H13N5O

| isomer | ΔH relative to the lowest isomer listed (kcal/mol) |
| --- | --- |
| O[C@](/C=N/c1ccccc1)(c1ccccn1)c1c[nH]nn1 | 0.0 |
| O[C@](/C=N\c1ccccc1)(c1ccccn1)c1c[nH]nn1 | 3.3 |